**Calculated electron affinities of radicals (gas phase, 298.15 K, machine-learned potential, ±0.6 kcal/mol)**

{"radical": "CC(=O)C[C](C=O)C=CN", "anion": "CC(=O)C[C-](C=O)C=CN", "electron_affinity_kcal_per_mol": 35.6}
{"radical": "CC(=O)CC(C=O)C=C[NH]", "anion": "CC(=O)CC(C=O)C=C[NH-]", "electron_affinity_kcal_per_mol": 42.0}
{"radical": "CC(C)(C)[C](C=O)C=Cc1ccc(N)cc1", "anion": "CC(C)(C)[C-](C=O)C=Cc1ccc(N)cc1", "electron_affinity_kcal_per_mol": 42.6}
{"radical": "CC(=O)OC=C[C](C=O)C1CCC1", "anion": "CC(=O)OC=C[C-](C=O)C1CCC1", "electron_affinity_kcal_per_mol": 44.3}
{"radical": "CC(=O)OC=C[CH]C=O", "anion": "CC(=O)OC=C[CH-]C=O", "electron_affinity_kcal_per_mol": 46.8}
{"radical": "CC(C)(C)C=C[C](C=O)Oc1ccccc1", "anion": "CC(C)(C)C=C[C-](C=O)Oc1ccccc1", "electron_affinity_kcal_per_mol": 47.2}
{"radical": "CC(C)(C)C(C=O)C=Cc1ccc([NH])cc1", "anion": "CC(C)(C)C(C=O)C=Cc1ccc([NH-])cc1", "electron_affinity_kcal_per_mol": 47.2}
{"radical": "CC(=O)C[C](C=O)C=COc1ccccc1", "anion": "CC(=O)C[C-](C=O)C=COc1ccccc1", "electron_affinity_kcal_per_mol": 47.3}
{"radical": "CC(C)(C)C=C[C](C=O)CO", "anion": "CC(C)(C)C=C[C-](C=O)CO", "electron_affinity_kcal_per_mol": 47.6}
{"radical": "CC(=O)CC=C[C](C=O)C(C)(C)C", "anion": "CC(=O)CC=C[C-](C=O)C(C)(C)C", "electron_affinity_kcal_per_mol": 48.3}
{"radical": "CC(=O)[CH]C=CC(C=O)C(C)(C)C", "anion": "CC(=O)[CH-]C=CC(C=O)C(C)(C)C", "electron_affinity_kcal_per_mol": 49.4}
{"radical": "CC(=O)O[C](C=O)C=COc1ccccc1", "anion": "CC(=O)O[C-](C=O)C=COc1ccccc1", "electron_affinity_kcal_per_mol": 49.8}
{"radical": "CC(=O)[CH]C(C=O)C=CN", "anion": "CC(=O)[CH-]C(C=O)C=CN", "electron_affinity_kcal_per_mol": 50.4}
{"radical": "[CH2]C(=O)OC(C=O)C=COc1ccccc1", "anion": "[CH2-]C(=O)OC(C=O)C=COc1ccccc1", "electron_affinity_kcal_per_mol": 50.7}
{"radical": "[CH2]C(=O)CC=CC(C=O)C(C)(C)C", "anion": "[CH2-]C(=O)CC=CC(C=O)C(C)(C)C", "electron_affinity_kcal_per_mol": 51.6}
{"radical": "[CH2]C(=O)NC=CC(C=O)c1ccc(C#N)cc1", "anion": "[CH2-]C(=O)NC=CC(C=O)c1ccc(C#N)cc1", "electron_affinity_kcal_per_mol": 52.6}
{"radical": "[CH2]C(=O)NC=CC(C=O)C(C)=O", "anion": "[CH2-]C(=O)NC=CC(C=O)C(C)=O", "electron_affinity_kcal_per_mol": 53.0}
{"radical": "[CH2]C(=O)OC=CC(C=O)C1CCC1", "anion": "[CH2-]C(=O)OC=CC(C=O)C1CCC1", "electron_affinity_kcal_per_mol": 54.5}
{"radical": "[CH2]C(=O)CC(C=O)C=CN", "anion": "[CH2-]C(=O)CC(C=O)C=CN", "electron_affinity_kcal_per_mol": 54.6}
{"radical": "[CH2]C(=O)CC(C=O)C=COc1ccccc1", "anion": "[CH2-]C(=O)CC(C=O)C=COc1ccccc1", "electron_affinity_kcal_per_mol": 55.3}
{"radical": "[CH2]C(=O)OC=CCC=O", "anion": "[CH2-]C(=O)OC=CCC=O", "electron_affinity_kcal_per_mol": 56.3}
{"radical": "CC(C)(C)C=CC(C=O)C[O]", "anion": "CC(C)(C)C=CC(C=O)C[O-]", "electron_affinity_kcal_per_mol": 56.3}
{"radical": "[CH2]C(=O)C(C=O)C=CNC(C)=O", "anion": "[CH2-]C(=O)C(C=O)C=CNC(C)=O", "electron_affinity_kcal_per_mol": 56.5}
{"radical": "CC(=O)[CH]C(C=O)C=COc1ccccc1", "anion": "CC(=O)[CH-]C(C=O)C=COc1ccccc1", "electron_affinity_kcal_per_mol": 57.2}
{"radical": "CC(=O)[CH]C(C=O)C=CC(F)F", "anion": "CC(=O)[CH-]C(C=O)C=CC(F)F", "electron_affinity_kcal_per_mol": 57.3}
{"radical": "[CH2]C(=O)CC(C=O)C=CC(F)F", "anion": "[CH2-]C(=O)CC(C=O)C=CC(F)F", "electron_affinity_kcal_per_mol": 58.2}
{"radical": "CC(=O)NC=C[C](C=O)C(C)=O", "anion": "CC(=O)NC=C[C-](C=O)C(C)=O", "electron_affinity_kcal_per_mol": 60.1}
{"radical": "CC(=O)C[C](C=O)C=CC(F)F", "anion": "CC(=O)C[C-](C=O)C=CC(F)F", "electron_affinity_kcal_per_mol": 65.6}
{"radical": "CC(=O)NC=C[C](C=O)c1ccc(C#N)cc1", "anion": "CC(=O)NC=C[C-](C=O)c1ccc(C#N)cc1", "electron_affinity_kcal_per_mol": 66.1}
{"radical": "CC(=O)[N]C=CC(C=O)C(C)=O", "anion": "CC(=O)[N-]C=CC(C=O)C(C)=O", "electron_affinity_kcal_per_mol": 68.2}
{"radical": "CC(=O)[N]C=CC(C=O)c1ccc(C#N)cc1", "anion": "CC(=O)[N-]C=CC(C=O)c1ccc(C#N)cc1", "electron_affinity_kcal_per_mol": 72.2}